Tautomeric equilibria (calculated, gas phase, 298.15 K, ±1.5 kJ/mol)

tautomer A: tautomer B, ΔH (A to B) (kJ/mol), ΔG (A to B) (kJ/mol)
C=CCC(C#N)=NO: C=CCC(C#N)N=O, 72.8, 71.1
C=CCC(C)=NO: C=CCC(C)N=O, 74.3, 73.8